Calculated bond dissociation enthalpy by substituent (gas phase, 298.15 K, from a machine-learned potential, ±0.5 kcal/mol):

substituent: molecule, product, bond dissociation enthalpy (kcal/mol)
- 4-methoxyphenyl: COc1ccc(-c2cc(CF)[nH]n2)cc1, COc1ccc(-c2[c]c(CF)[nH]n2)cc1 + [H], 120.0
- isopropyl: CC(C)c1cc(CF)[nH]n1, CC(C)c1[c]c(CF)[nH]n1 + [H], 120.1
- H: FCc1ccn[nH]1, FCc1[c]cn[nH]1 + [H], 120.6
- carboxymethyl: O=C(O)Cc1cc(CF)[nH]n1, O=C(O)Cc1[c]c(CF)[nH]n1 + [H], 121.0
- acetoxy: CC(=O)Oc1cc(CF)[nH]n1, CC(=O)Oc1[c]c(CF)[nH]n1 + [H], 121.2
- bromo: FCc1cc(Br)n[nH]1, FCc1[c]c(Br)n[nH]1 + [H], 122.0

- bromo: CC(=O)c1cccc(Br)c1, C[C]=O + Brc1c[c]ccc1, 97.4
- chloro: CC(=O)c1cccc(Cl)c1, C[C]=O + Clc1c[c]ccc1, 97.5
- fluoro: CC(=O)c1cccc(F)c1, C[C]=O + Fc1c[c]ccc1, 97.6
- cyano: CC(=O)c1cccc(C#N)c1, C[C]=O + N#Cc1c[c]ccc1, 97.7
- hydroxymethyl: CC(=O)c1cccc(CO)c1, C[C]=O + OCc1c[c]ccc1, 97.7
- mercapto: CC(=O)c1cccc(S)c1, C[C]=O + Sc1c[c]ccc1, 97.7
- vinyl: C=Cc1cccc(C(C)=O)c1, C=Cc1c[c]ccc1 + C[C]=O, 97.7
- ethynyl: C#Cc1cccc(C(C)=O)c1, C#Cc1c[c]ccc1 + C[C]=O, 97.8
- methyl: CC(=O)c1cccc(C)c1, C[C]=O + Cc1c[c]ccc1, 97.8
- phenyl: CC(=O)c1cccc(-c2ccccc2)c1, C[C]=O + [c]1cccc(-c2ccccc2)c1, 97.8
- formyl: CC(=O)c1cccc(C=O)c1, C[C]=O + O=Cc1c[c]ccc1, 97.8
- ethyl: CCc1cccc(C(C)=O)c1, CCc1c[c]ccc1 + C[C]=O, 97.8
- trifluoromethyl: CC(=O)c1cccc(C(F)(F)F)c1, C[C]=O + FC(F)(F)c1c[c]ccc1, 97.9
- isopropyl: CC(=O)c1cccc(C(C)C)c1, C[C]=O + CC(C)c1c[c]ccc1, 97.9
- methylsulfonyl: CC(=O)c1cccc(S(C)(=O)=O)c1, C[C]=O + CS(=O)(=O)c1c[c]ccc1, 97.9
- nitro: CC(=O)c1cccc([N+](=O)[O-])c1, C[C]=O + O=[N+]([O-])c1c[c]ccc1, 97.9
- tert-butyl: CC(=O)c1cccc(C(C)(C)C)c1, C[C]=O + CC(C)(C)c1c[c]ccc1, 98.0
- acetyl: CC(=O)c1cccc(C(C)=O)c1, C[C]=O + CC(=O)c1c[c]ccc1, 98.0
- acetoxy: CC(=O)Oc1cccc(C(C)=O)c1, CC(=O)Oc1c[c]ccc1 + C[C]=O, 98.0
- aminomethyl: CC(=O)c1cccc(CN)c1, C[C]=O + NCc1c[c]ccc1, 98.0
- cyclopropyl: CC(=O)c1cccc(C2CC2)c1, C[C]=O + [c]1cccc(C2CC2)c1, 98.1
- benzyl: CC(=O)c1cccc(Cc2ccccc2)c1, C[C]=O + [c]1cccc(Cc2ccccc2)c1, 98.1
- amino: CC(=O)c1cccc(N)c1, C[C]=O + Nc1c[c]ccc1, 98.1
- carboxy: CC(=O)c1cccc(C(=O)O)c1, C[C]=O + O=C(O)c1c[c]ccc1, 98.1
- methylthio: CSc1cccc(C(C)=O)c1, CSc1c[c]ccc1 + C[C]=O, 98.1
- dimethylamino: CC(=O)c1cccc(N(C)C)c1, C[C]=O + CN(C)c1c[c]ccc1, 98.1
- methoxycarbonyl: COC(=O)c1cccc(C(C)=O)c1, COC(=O)c1c[c]ccc1 + C[C]=O, 98.1
- hydroxy: CC(=O)c1cccc(O)c1, C[C]=O + Oc1c[c]ccc1, 98.3
- methoxy: COc1cccc(C(C)=O)c1, COc1c[c]ccc1 + C[C]=O, 98.3
- carbamoyl: CC(=O)c1cccc(C(N)=O)c1, C[C]=O + NC(=O)c1c[c]ccc1, 98.3
- acetamido: CC(=O)Nc1cccc(C(C)=O)c1, CC(=O)Nc1c[c]ccc1 + C[C]=O, 98.4

- vinyl: C=CCS(=O)(=O)NCCl, C=C[CH]S(=O)(=O)NCCl + [H], 87.0
- dimethylamino: CN(C)CS(=O)(=O)NCCl, CN(C)[CH]S(=O)(=O)NCCl + [H], 89.6
- acetamido: CC(=O)NCS(=O)(=O)NCCl, CC(=O)N[CH]S(=O)(=O)NCCl + [H], 90.8
- amino: NCS(=O)(=O)NCCl, N[CH]S(=O)(=O)NCCl + [H], 91.0
- ethynyl: C#CCS(=O)(=O)NCCl, C#C[CH]S(=O)(=O)NCCl + [H], 91.7
- phenyl: O=S(=O)(Cc1ccccc1)NCCl, O=S(=O)([CH]c1ccccc1)NCCl + [H], 92.1
- mercapto: O=S(=O)(CS)NCCl, O=S(=O)([CH]S)NCCl + [H], 93.2
- methoxy: COCS(=O)(=O)NCCl, CO[CH]S(=O)(=O)NCCl + [H], 94.0
- hydroxy: O=S(=O)(CO)NCCl, O=S(=O)([CH]O)NCCl + [H], 94.4
- methylthio: CSCS(=O)(=O)NCCl, CS[CH]S(=O)(=O)NCCl + [H], 94.5
- formyl: O=CCS(=O)(=O)NCCl, O=C[CH]S(=O)(=O)NCCl + [H], 96.1
- acetoxy: CC(=O)OCS(=O)(=O)NCCl, CC(=O)O[CH]S(=O)(=O)NCCl + [H], 96.5
- acetyl: CC(=O)CS(=O)(=O)NCCl, CC(=O)[CH]S(=O)(=O)NCCl + [H], 96.6
- cyano: N#CCS(=O)(=O)NCCl, N#C[CH]S(=O)(=O)NCCl + [H], 96.6
- cyclopropyl: O=S(=O)(CC1CC1)NCCl, O=S(=O)([CH]C1CC1)NCCl + [H], 96.8
- chloro: O=S(=O)(CCl)NCCl, O=S(=O)([CH]Cl)NCCl + [H], 98.0
- tert-butyl: CC(C)(C)CS(=O)(=O)NCCl, CC(C)(C)[CH]S(=O)(=O)NCCl + [H], 98.6
- methoxycarbonyl: COC(=O)CS(=O)(=O)NCCl, COC(=O)[CH]S(=O)(=O)NCCl + [H], 98.9
- carboxy: O=C(O)CS(=O)(=O)NCCl, O=C(O)[CH]S(=O)(=O)NCCl + [H], 98.9
- carbamoyl: NC(=O)CS(=O)(=O)NCCl, NC(=O)[CH]S(=O)(=O)NCCl + [H], 99.0
- bromo: O=S(=O)(CBr)NCCl, O=S(=O)([CH]Br)NCCl + [H], 99.0
- isopropyl: CC(C)CS(=O)(=O)NCCl, CC(C)[CH]S(=O)(=O)NCCl + [H], 99.3
- hydroxymethyl: O=S(=O)(CCO)NCCl, O=S(=O)([CH]CO)NCCl + [H], 99.5
- methyl: CCS(=O)(=O)NCCl, C[CH]S(=O)(=O)NCCl + [H], 99.9
- ethyl: CCCS(=O)(=O)NCCl, CC[CH]S(=O)(=O)NCCl + [H], 100.1
- benzyl: O=S(=O)(CCc1ccccc1)NCCl, O=S(=O)([CH]Cc1ccccc1)NCCl + [H], 100.1
- fluoro: O=S(=O)(CF)NCCl, O=S(=O)([CH]F)NCCl + [H], 100.7
- nitro: O=[N+]([O-])CS(=O)(=O)NCCl, O=[N+]([O-])[CH]S(=O)(=O)NCCl + [H], 101.1
- aminomethyl: NCCS(=O)(=O)NCCl, NC[CH]S(=O)(=O)NCCl + [H], 101.4
- methylsulfonyl: CS(=O)(=O)CS(=O)(=O)NCCl, CS(=O)(=O)[CH]S(=O)(=O)NCCl + [H], 103.3
- trifluoromethyl: O=S(=O)(CC(F)(F)F)NCCl, O=S(=O)([CH]C(F)(F)F)NCCl + [H], 103.8
- H: CS(=O)(=O)NCCl, [CH2]S(=O)(=O)NCCl + [H], 104.0